Computed tautomeric equilibria (isolated molecules, 298.15 K, ±0.4 kcal/mol)

tautomer A                            tautomer B           ΔH (A to B) (kcal/mol)  ΔG (A to B) (kcal/mol)
NC(=O)c1ccccn1 (2-carbamoylpyridine)  N=C(O)c1ccccn1       11.6                    12.2
CC(=O)NC=CB(O)O                       CC(O)=NC=CB(O)O      16.7                    16.9
CC(=O)NC=CB(O)O                       C=C(O)NC=CB(O)O      23.9                    24.4
O=CCCl                                OC=CCl               4.4                     5.3
O=CC(CO)CCO                           OC=C(CO)CCO          6.8                     5.7
Cc1nc(N(C)C)co1                       C=C1NC(N(C)C)=CO1    27.0                    27.5
O=C(NBr)NCCl                          OC(=NCCl)NBr         15.7                    16.1
O=C(NBr)NCCl                          OC(=NBr)NCCl         7.3                     7.6
CC(=O)C1CCCO1                         CC(O)=C1CCCO1        6.6                     6.8
CC(=O)C1CCCO1                         C=C(O)C1CCCO1        10.4                    11.3
Nc1nc(Br)c[nH]1                       N=c1[nH]cc(Br)[nH]1  12.4                    11.8
Nc1nc(Br)c[nH]1                       Nc1ncc(Br)[nH]1      1.4                     1.3
CN(C)c1nc(S)co1                       CN(C)C1=NC(=S)CO1    -6.1                    -6.0
CC(=O)C=CP(C)(C)=O                    C=C(O)C=CP(C)(C)=O   6.0                     7.6
O=C(NCO)NCCl                          OCN=C(O)NCCl         15.0                    15.3
O=C(NCO)NCCl                          OCNC(O)=NCCl         13.7                    14.2
CC(CC(=O)O)C1CC1                      CC(C=C(O)O)C1CC1     26.5                    26.4